Conformers, computed (gas phase, atoms numbered as in the SMILES, hydrogens last, machine-learned potential, ±0.004 eV):

CO[C@@H]1CC[C@H](C(=O)O)NC1:

conformer: shape | energy above the lowest (eV)
1: C1-O2-C3-C4 -158°; C5-C6-C7-O8 31°; C6-C7-O9-H21 4°; O2 on C3 axial; C7 on C6 equatorial; hydrogen bond O9-H···N10 1.96 Å | 0.000
2: C1-O2-C3-C4 -166°; C5-C6-C7-O8 -95°; C6-C7-O9-H21 -176°; O2 on C3 axial; C7 on C6 equatorial | 0.022
3: C1-O2-C3-C4 -163°; C5-C6-C7-O8 89°; C6-C7-O9-H21 177°; O2 on C3 axial; C7 on C6 equatorial | 0.060
4: C1-O2-C3-C4 52°; C5-C6-C7-O8 28°; C6-C7-O9-H21 6°; O2 on C3 equatorial; C7 on C6 axial; hydrogen bond O9-H···N10 1.94 Å | 0.104
5: C1-O2-C3-C4 -80°; C5-C6-C7-O8 46°; C6-C7-O9-H21 1°; hydrogen bond O9-H···N10 1.88 Å | 0.157

CO[C@@H]1CC[C@@H](C(=O)O[C@@H]2CCCCCO2)[C@@H](C(=O)C2CCC2)C1:

1: C1-O2-C3-C4 -72°; C5-C6-C7-O8 -19°; C6-C7-O9-C10 -172°; C7-O9-C10-C11 -87°; C6-C17-C18-O19 12°; O2 on C3 equatorial; C7 on C6 equatorial; C18 on C17 axial | 0.000
2: C1-O2-C3-C4 -164°; C5-C6-C7-O8 2°; C6-C7-O9-C10 -175°; C7-O9-C10-C11 -92°; C6-C17-C18-O19 124°; O2 on C3 equatorial; C7 on C6 equatorial; C18 on C17 axial | 0.073
3: C1-O2-C3-C4 -67°; C5-C6-C7-O8 -67°; C6-C7-O9-C10 173°; C7-O9-C10-C11 -74°; C6-C17-C18-O19 -18°; O2 on C3 axial; C7 on C6 axial; C18 on C17 equatorial | 0.073
4: C1-O2-C3-C4 -173°; C5-C6-C7-O8 166°; C6-C7-O9-C10 -178°; C7-O9-C10-C11 -161°; C6-C17-C18-O19 21° | 0.158
5: C1-O2-C3-C4 -78°; C5-C6-C7-O8 98°; C6-C7-O9-C10 179°; C7-O9-C10-C11 -85°; C6-C17-C18-O19 -5° | 0.161

CO[C@@H]1CC[C@@H](C(=O)O[C@H]2CCCCCO2)[C@@H](C(=O)C2CCC2)C1:

1: C1-O2-C3-C4 -164°; C5-C6-C7-O8 -22°; C6-C7-O9-C10 179°; C7-O9-C10-C11 79°; C6-C17-C18-O19 -3°; O2 on C3 equatorial; C7 on C6 equatorial; C18 on C17 axial | 0.000
2: C1-O2-C3-C4 -169°; C5-C6-C7-O8 89°; C6-C7-O9-C10 179°; C7-O9-C10-C11 82°; C6-C17-C18-O19 -6°; O2 on C3 axial; C7 on C6 axial; C18 on C17 equatorial | 0.121
3: C1-O2-C3-C4 -163°; C5-C6-C7-O8 156°; C6-C7-O9-C10 177°; C7-O9-C10-C11 85°; C6-C17-C18-O19 9°; O2 on C3 equatorial; C7 on C6 equatorial; C18 on C17 axial | 0.197
4: C1-O2-C3-C4 -67°; C5-C6-C7-O8 90°; C6-C7-O9-C10 -178°; C7-O9-C10-C11 75°; C6-C17-C18-O19 -7°; O2 on C3 axial; C7 on C6 axial; C18 on C17 equatorial | 0.229
5: C1-O2-C3-C4 -72°; C5-C6-C7-O8 159°; C6-C7-O9-C10 179°; C7-O9-C10-C11 -63°; C6-C17-C18-O19 14°; O2 on C3 equatorial; C7 on C6 equatorial; C18 on C17 axial | 0.287

CO[C@@H]1CC[C@@H](C(=O)Oc2cc3ocnc3cc2C)CC[C@H]1C#N:

1: C1-O2-C3-C4 -65°; C5-C6-C7-O8 5°; C6-C7-O9-C10 -178°; C7-O9-C10-C11 97° | 0.000
2: C1-O2-C3-C4 -152°; C5-C6-C7-O8 95°; C6-C7-O9-C10 176°; C7-O9-C10-C11 100° | 0.037
3: C1-O2-C3-C4 -88°; C5-C6-C7-O8 28°; C6-C7-O9-C10 -177°; C7-O9-C10-C11 101° | 0.053
4: C1-O2-C3-C4 -89°; C5-C6-C7-O8 -109°; C6-C7-O9-C10 -180°; C7-O9-C10-C11 -103° | 0.084
5: C1-O2-C3-C4 -87°; C5-C6-C7-O8 18°; C6-C7-O9-C10 -178°; C7-O9-C10-C11 -102° | 0.113

CO[C@@H]1CC[C@H](C(=O)Oc2cc3ocnc3cc2C)CC[C@@H]1C#N:

1: C1-O2-C3-C4 -163°; C5-C6-C7-O8 36°; C6-C7-O9-C10 177°; C7-O9-C10-C11 -46° | 0.000
2: C1-O2-C3-C4 -87°; C5-C6-C7-O8 -24°; C6-C7-O9-C10 176°; C7-O9-C10-C11 100° | 0.024
3: C1-O2-C3-C4 -77°; C5-C6-C7-O8 -23°; C6-C7-O9-C10 179°; C7-O9-C10-C11 102° | 0.038
4: C1-O2-C3-C4 -79°; C5-C6-C7-O8 94°; C6-C7-O9-C10 179°; C7-O9-C10-C11 98° | 0.058
5: C1-O2-C3-C4 -71°; C5-C6-C7-O8 -122°; C6-C7-O9-C10 -178°; C7-O9-C10-C11 -59° | 0.067

CO[C@@H]1CC[C@H](C(=O)Oc2cc3ocnc3cc2C)CC[C@H]1C#N:

1: C1-O2-C3-C4 -87°; C5-C6-C7-O8 -14°; C6-C7-O9-C10 178°; C7-O9-C10-C11 103° | 0.000
2: C1-O2-C3-C4 -85°; C5-C6-C7-O8 125°; C6-C7-O9-C10 -180°; C7-O9-C10-C11 -102° | 0.023
3: C1-O2-C3-C4 -87°; C5-C6-C7-O8 118°; C6-C7-O9-C10 179°; C7-O9-C10-C11 100° | 0.043
4: C1-O2-C3-C4 -166°; C5-C6-C7-O8 119°; C6-C7-O9-C10 178°; C7-O9-C10-C11 103° | 0.048